Molecules relaxed and distorted: calculated positions (Å); atoms in the order of the SMILES, hydrogens last

## CC(C)[C@H]1C[C@H]1/C=C\CC(=O)O

10.373 eV higher:
atom	x (Å)	y (Å)	z (Å)
C1	2.284	1.635	1.725
C2	1.233	1.158	0.892
C3	1.661	0.589	-0.416
C4	0.520	0.106	1.489
C5	-0.502	0.357	2.497
C6	-0.892	-0.361	1.183
C7	-1.452	0.373	0.214
C8	-2.014	-0.252	-0.820
C9	-1.642	-1.517	-1.583
C10	-1.065	-1.645	-2.974
O11	-1.066	-0.652	-3.618
O12	-0.546	-2.818	-3.331
H13	2.857	1.115	1.693
H14	1.946	2.154	2.627
H15	2.667	2.539	1.021
H16	0.514	1.977	0.489
H17	2.273	1.395	-1.045
H18	0.943	0.249	-0.970
H19	2.259	-0.238	-0.318
H20	1.182	-0.740	1.800
H21	-0.899	-0.164	3.484
H22	-0.950	1.505	2.541
H23	-1.035	-1.284	1.325
H24	-1.995	1.320	0.309
H25	-2.664	0.421	-1.878
H26	-0.998	-2.259	-0.819
H27	-2.496	-2.259	-1.489
H28	-0.429	-2.677	-4.104

Relaxed:
atom	x (Å)	y (Å)	z (Å)
C1	2.272	1.785	1.627
C2	1.173	1.147	0.783
C3	1.729	0.619	-0.534
C4	0.499	0.038	1.552
C5	-0.606	0.326	2.518
C6	-0.920	-0.389	1.226
C7	-1.689	0.314	0.174
C8	-2.024	-0.199	-1.013
C9	-1.640	-1.566	-1.482
C10	-1.070	-1.553	-2.877
O11	-1.027	-0.610	-3.620
O12	-0.602	-2.773	-3.222
H13	3.047	1.051	1.855
H14	1.876	2.159	2.570
H15	2.742	2.613	1.097
H16	0.422	1.911	0.558
H17	2.245	1.406	-1.086
H18	0.934	0.228	-1.167
H19	2.446	-0.182	-0.345
H20	1.166	-0.773	1.824
H21	-0.659	-0.233	3.439
H22	-0.938	1.354	2.587
H23	-1.111	-1.449	1.315
H24	-2.004	1.329	0.391
H25	-2.589	0.405	-1.710
H26	-0.903	-2.031	-0.829
H27	-2.500	-2.241	-1.504
H28	-0.267	-2.685	-4.123

## CSCSSCCCl

1.694 eV higher:
atom	x (Å)	y (Å)	z (Å)
C1	-0.152	-1.478	-1.915
S2	1.138	-1.635	-0.665
C3	0.226	-2.143	0.963
S4	-0.899	-0.839	1.511
S5	0.511	0.607	1.966
C6	0.631	1.721	0.471
C7	-0.577	2.381	0.372
Cl8	-0.476	3.289	-1.128
H9	-0.824	-2.272	-1.914
H10	0.306	-1.275	-2.923
H11	-0.742	-0.539	-1.516
H12	-0.409	-3.141	0.568
H13	0.934	-2.306	1.706
H14	1.466	2.306	0.610
H15	0.851	1.046	-0.360
H16	-1.480	1.731	0.132
H17	-0.880	3.070	1.280

Relaxed:
atom	x (Å)	y (Å)	z (Å)
C1	-0.189	-1.508	-1.786
S2	1.173	-1.782	-0.644
C3	0.242	-2.159	0.843
S4	-0.807	-0.833	1.515
S5	0.544	0.573	2.082
C6	0.684	1.628	0.611
C7	-0.594	2.392	0.362
Cl8	-0.453	3.345	-1.147
H9	-0.777	-2.416	-1.913
H10	0.251	-1.230	-2.740
H11	-0.826	-0.698	-1.435
H12	-0.443	-2.991	0.666
H13	0.967	-2.451	1.599
H14	1.507	2.310	0.831
H15	0.961	1.013	-0.241
H16	-1.435	1.717	0.231
H17	-0.806	3.089	1.166